Cactus cut from lithium fluoride, Li15F15, heated, 1.5 ps at each temperature, calculated

| temperature (K) | bonds left from before heating | pieces | outcome |
| --- | --- | --- | --- |
| 300 | 98% | 1 | bends but holds |
| 700 | 94% | 1 | bends but holds |
| 1100 | 80% | 1 | rearranges |
| 1600 | 52% | 1 | loses its order |
| 2200 | 24% | 1 | loses its order |

* * *

Car cut from table salt, Na27Cl27

Root-mean-square spreads of the atoms along three axes (Å): as cut 5.4 × 3.5 × 2.6, relaxed 3.5 × 3.2 × 2.3

Energy released: 16.8 eV, ±2%

As cut (Å):
Na (-8.29, -5.51, -2.76); Cl (-8.26, -2.73, -2.76); Na (-8.25, -2.74, -0.00); Na (-8.26, 0.02, -2.74); Cl (-8.26, -0.01, 0.02); Cl (-8.22, 2.76, -2.74); Na (-8.24, 2.72, 0.02); Na (-8.24, 5.53, -2.73); Cl (-8.25, 5.49, -0.03); Cl (-8.26, 8.22, -2.73); Cl (-5.47, -5.50, -2.78); Na (-5.47, -2.71, -2.76); Cl (-5.49, -2.77, -0.01); Cl (-5.53, -0.03, -2.72); Na (-5.48, 0.04, -0.01); Cl (-5.51, 0.02, 2.76); Na (-5.49, 0.00, 5.49); Na (-5.52, 2.75, -2.71); Cl (-5.49, 2.76, 0.01); Na (-5.48, 2.76, 2.75); Cl (-5.47, 2.76, 5.50); Cl (-5.51, 5.48, -2.76); Na (-5.48, 5.46, -0.01); Na (-5.49, 8.26, -2.75); Cl (-2.75, 0.00, -0.01); Na (-2.74, 0.01, 2.76); Cl (-2.74, -0.03, 5.52); Na (-2.74, 2.76, 0.01); Cl (-2.76, 2.77, 2.74); Na (-2.75, 2.76, 5.50); Na (0.01, 0.02, -0.03); Cl (0.05, 0.01, 2.73); Na (-0.01, -0.02, 5.48); Cl (0.01, 2.77, 0.02); Na (-0.01, 2.71, 2.74); Cl (-0.02, 2.74, 5.49); Cl (2.74, -2.78, -2.75); Cl (2.72, 0.02, -0.01); Na (2.74, 2.76, -0.03); Na (2.75, 5.50, -2.77); Cl (5.49, -5.47, -2.75); Na (5.51, -5.47, 0.00); Na (5.47, -2.76, -2.75); Cl (5.51, -2.73, 0.02); Cl (5.51, 0.04, -2.78); Na (5.49, 0.04, -0.01); Na (5.50, 2.73, -2.76); Cl (5.54, 2.75, 0.00); Cl (5.52, 5.48, -2.76); Na (5.49, 5.54, 0.03); Na (5.49, 8.23, -2.74); Cl (5.52, 8.28, 0.03); Cl (8.24, -0.01, -0.01); Na (8.24, 2.75, -0.01)

Relaxed (Å):
Na -6.46 -2.25 -3.32
Cl -7.89 -1.09 -1.56
Na -5.75 -0.99 0.06
Na -6.75 1.17 -2.26
Cl -6.40 1.77 0.36
Cl -5.22 3.32 -2.80
Na -5.91 4.32 -0.39
Na -4.35 5.68 -3.75
Cl -5.38 6.75 -1.55
Cl -3.48 4.60 -6.00
Cl -5.47 -0.07 -4.45
Na -3.22 -0.64 -3.04
Cl -4.42 -2.73 -1.77
Cl -3.10 0.51 -0.54
Na -2.45 -2.18 -0.12
Cl -4.00 -1.71 2.08
Na -4.92 -1.33 4.49
Na -2.74 2.98 -1.54
Cl -3.50 4.34 0.85
Na -4.29 1.53 2.01
Cl -5.36 1.19 4.51
Cl -2.00 1.66 -3.97
Na -3.05 6.50 -0.57
Na -4.38 2.27 -5.12
Cl -0.05 -1.68 1.08
Na -1.44 -1.09 3.32
Cl -2.61 -1.46 5.75
Na -1.24 3.80 2.09
Cl -1.84 1.56 3.27
Na -3.04 1.32 5.72
Na 2.45 -1.05 2.25
Cl 1.10 -0.57 4.51
Na -0.30 -0.72 6.74
Cl 1.04 4.17 3.29
Na 0.46 2.08 4.78
Cl -0.82 1.78 7.07
Cl -0.18 3.00 -0.26
Cl 3.91 1.25 1.56
Na 2.11 3.16 1.16
Na 0.41 0.63 -3.80
Cl -0.71 -1.60 -2.55
Na 1.47 -2.27 -1.11
Na -0.40 0.40 -0.55
Cl 3.60 -2.54 0.37
Cl 2.15 0.33 -1.81
Na 4.53 -0.31 -0.59
Na 3.54 2.45 -2.81
Cl 3.32 4.39 -0.91
Cl 1.36 3.19 -4.28
Na 0.89 4.61 -2.06
Na -1.17 4.03 -4.92
Cl -1.67 5.47 -2.61
Cl 5.86 1.52 -1.95
Na 5.34 2.97 0.10

* * *

Mushroom cut from germanium, Ge25H28, heated, 1.5 ps at each temperature

| temperature (K) | bonds left from before heating | pieces | outcome |
| --- | --- | --- | --- |
| 300 | 100% | 1 | holds its shape |
| 700 | 100% | 1 | holds its shape |
| 1100 | 100% | 1 | holds its shape |
| 1600 | 100% | 1 | holds its shape |
| 2200 | 95% | 2 | loses a piece |

Pieces at the end of 2200 K: Ge25H26 and H2 (hydrogen)

Relaxed (Å):
Ge -4.02 1.31 12.95
Ge -2.48 -2.30 11.12
Ge -2.13 0.58 14.26
Ge -2.85 2.67 11.35
Ge -0.63 -3.19 9.82
Ge -1.29 -1.27 12.95
Ge -1.00 1.60 10.17
Ge -1.55 4.09 12.81
Ge -0.02 -5.18 11.06
Ge 0.05 -2.81 14.25
Ge 0.20 -0.03 11.53
Ge -0.43 2.36 14.12
Ge -0.12 5.27 11.28
Ge 1.34 -4.27 12.83
Ge 1.27 -1.67 10.13
Ge 1.47 -1.43 15.64
Ge 1.50 1.42 12.94
Ge 0.62 3.41 9.93
Ge 2.83 -2.87 11.55
Ge 2.46 -0.36 8.51
Ge 2.88 -0.01 14.29
Ge 2.56 2.66 11.15
Ge 4.23 -1.37 12.81
Ge 3.87 1.13 9.80
Ge 5.44 -0.05 11.20
H -4.75 0.11 12.37
H -5.01 2.19 13.72
H -3.25 -1.21 10.37
H -3.44 -3.42 11.50
H -2.45 0.20 15.71
H -3.73 3.45 10.38
H -0.99 -3.47 8.36
H -1.43 1.04 8.81
H -2.40 4.97 13.73
H 0.80 -6.16 10.22
H -1.27 -5.89 11.57
H -0.87 -3.64 15.15
H -0.05 2.86 15.52
H 1.07 5.94 11.94
H -0.93 6.32 10.52
H 2.07 -5.33 13.65
H 0.57 -0.54 16.52
H 2.33 -2.29 16.56
H 0.94 3.77 8.47
H 3.73 -3.75 10.67
H 3.31 -1.20 7.56
H 1.48 0.48 7.68
H 3.80 0.81 15.20
H 3.44 3.83 11.62
H 5.21 -2.21 13.66
H 4.66 1.99 8.80
H 6.33 0.97 11.90
H 6.32 -0.97 10.37

* * *

Stick-man cut from diamond, C44H52, heated, 1.5 ps at each temperature

| temperature (K) | bonds left from before heating | pieces | outcome |
| --- | --- | --- | --- |
| 300 | 100% | 1 | holds its shape |
| 700 | 100% | 1 | holds its shape |
| 1100 | 100% | 1 | holds its shape |
| 1600 | 100% | 1 | holds its shape |
| 2200 | 100% | 1 | holds its shape |